**Geometry, calculated (gas phase, Å, at the energy minimum)**

24
C10H12S2
C 0.516 -0.989 1.187
H -3.077 0.688 3.673
H -1.084 -1.016 -1.216
H 3.272 -0.486 -1.774
C 1.445 -0.816 0.231
H 3.290 1.340 -1.758
H -1.532 -0.064 -2.654
H 2.114 -1.644 0.037
H 0.886 1.369 -2.422
H -1.286 -1.205 3.304
C 1.286 0.433 -2.055
H -2.834 2.584 1.870
H 1.468 1.341 -0.063
C -0.534 -0.087 1.623
C -2.340 0.695 2.886
S 0.673 -1.017 -2.863
C -1.373 -0.322 2.689
C 1.647 0.404 -0.574
C -1.038 -0.967 -2.301
C 2.721 0.432 -1.625
S -0.965 1.401 0.852
H -1.538 -1.835 -2.725
H 0.518 -1.933 1.719
C -2.236 1.693 1.960
SMILES: CS[C@@H]1C[C@@H]1/C=C\c1cccs1

17
C5H7NO4
C -0.522 -1.718 0.683
O 0.364 2.216 -2.256
H 0.301 2.113 0.897
O 0.293 -2.454 1.163
H -2.378 -0.911 1.313
O -0.186 -0.644 -0.095
C 0.609 1.899 -1.109
C 1.178 -0.478 -0.304
C -2.007 -1.811 0.827
N 0.072 2.468 -0.013
H 1.709 -1.398 -0.496
H -2.468 -1.868 -0.157
C 1.608 0.808 -0.833
O 1.825 0.435 0.546
H 2.494 0.856 -1.452
H -0.633 3.172 -0.130
H -2.258 -2.685 1.416
SMILES: CC(=O)O[C@@H]1O[C@@H]1C(N)=O

17
C5H7NO4
O 2.380 0.564 -0.673
C -1.288 -0.320 0.758
C -0.066 0.187 0.153
H 3.162 -0.795 -2.714
O 0.004 -0.479 1.386
H -1.725 -1.222 0.352
H 0.202 1.234 0.164
O 0.421 -0.520 -0.939
O -3.394 0.720 1.015
H -0.827 1.074 2.808
H 2.103 -2.117 -2.164
N -1.725 1.333 2.440
H 1.469 -0.907 -3.269
C 1.719 -0.238 -1.268
C -2.254 0.618 1.421
C 2.150 -1.065 -2.436
H -2.333 1.934 2.964
SMILES: CC(=O)O[C@@H]1O[C@H]1C(N)=O

53
C15H32NO3PSi
H 1.637 -3.083 1.230
C -0.390 -0.474 2.344
C -1.136 1.385 0.552
H 3.723 -0.783 -1.585
C 0.910 -2.279 1.120
C 0.733 -1.526 2.436
O 2.852 -1.332 0.225
C 1.633 -3.919 -1.599
H 0.524 -2.226 3.245
H 1.180 -1.685 -4.090
H -0.038 -2.742 0.834
H 1.524 0.616 0.840
H -2.812 2.754 -0.872
N -1.010 2.278 -1.802
H -0.395 2.715 -2.475
H 2.690 -3.922 -1.327
P -0.839 2.615 1.933
H -2.298 1.363 3.442
C -2.312 2.358 3.001
H 4.576 -0.344 -0.095
H 3.139 0.565 -0.599
H -1.127 -0.739 0.355
H -3.239 2.503 2.448
C 0.830 0.034 0.216
O 0.585 0.735 -1.001
H -1.274 -1.207 -2.077
H 2.772 -1.609 -3.349
H -1.104 -2.795 -2.822
Si 0.986 -2.167 -1.695
H -1.401 -2.670 -1.093
H -0.694 4.473 0.340
H 1.532 -4.414 -2.566
H -1.426 1.476 -2.261
C 1.725 -1.344 -3.206
C -1.316 4.235 1.201
H -2.267 3.084 3.812
C 3.598 -0.425 -0.562
H 0.391 2.669 -0.357
C -0.255 1.839 -0.659
H -0.151 0.360 3.004
H -3.122 0.699 0.998
C -0.873 -2.210 -1.929
H -1.337 -0.898 2.683
O -3.320 2.333 -0.166
H -2.636 0.443 -0.666
H -2.363 4.269 0.912
C -0.528 0.000 0.897
H -1.122 4.992 1.962
H 1.679 -1.039 2.677
H 1.643 -0.260 -3.151
H 1.096 -4.515 -0.861
C 1.427 -1.355 -0.006
C -2.601 1.166 0.161
SMILES: CO[C@@]1([Si](C)(C)C)CCC[C@@H]2[C@@H]1O[C@@H](N)[C@]2(CO)P(C)C

53
C15H32NO3PSi
C 0.275 0.319 -2.948
H 2.892 -1.991 -1.619
C -0.110 0.804 -0.498
H 2.962 0.203 -0.915
C 0.944 0.759 -1.640
H -3.278 0.017 3.265
C 2.889 2.883 -0.819
Si -2.438 -1.210 1.267
H 1.374 -1.844 -2.220
H 2.321 1.736 -4.350
H -0.842 0.189 3.379
H -0.528 2.496 2.505
H 0.759 0.406 2.684
C -3.350 -0.156 0.010
H -4.280 -1.386 2.901
O 1.523 -0.673 0.181
P 1.642 2.453 -2.104
H 3.480 2.041 -0.459
H 1.001 -1.594 3.714
H -0.329 1.153 -3.321
H 3.503 2.792 -3.592
C -2.576 -2.972 0.669
H -4.396 -0.471 0.003
H 1.175 1.880 0.842
H 1.894 -1.715 2.176
C 0.127 1.897 0.544
H -1.108 0.912 -0.920
H 3.567 3.595 -1.291
H 1.252 -3.174 2.960
H 1.038 0.073 -3.685
H -2.037 -3.109 -0.270
C -0.562 -0.806 1.488
H -2.717 -1.603 3.692
C -3.251 -1.023 2.939
H -3.330 0.913 0.220
H -0.981 -1.030 -3.577
H -2.952 -0.316 -0.993
H -3.623 -3.225 0.492
C 0.093 -0.584 0.129
H 2.423 3.380 0.026
C 2.836 1.948 -3.416
C -0.703 1.680 1.802
C 1.997 -0.262 -1.108
H 3.429 1.077 -3.134
H -2.163 -3.668 1.396
H -0.273 -1.354 -0.554
N 2.232 -1.342 -2.028
H -0.075 2.875 0.103
O -0.154 -2.075 2.045
H -1.770 1.691 1.566
O -0.566 -0.820 -2.739
C 1.071 -2.121 2.760
C -0.306 0.355 2.443
SMILES: CO[C@@]1([Si](C)(C)C)CCC[C@@H]2[C@H]1O[C@@H](N)[C@]2(CO)P(C)C

53
C15H32NO3PSi
C -4.133 2.036 -0.576
H -4.975 -0.673 -0.600
N -1.405 -2.220 0.178
C -4.786 -0.476 0.451
H 0.737 1.128 1.738
H 2.790 1.176 -1.331
C -1.996 -0.123 -1.503
H -3.452 2.883 -0.654
C -1.941 0.224 -0.010
C 0.759 1.889 -1.600
C 2.899 0.208 2.795
H 2.775 -1.713 -1.491
H -1.307 -2.978 0.841
H 2.189 2.136 -0.001
C 4.557 -0.351 0.342
H -4.244 1.561 -1.551
H -5.706 -0.169 0.950
H 1.334 -2.076 -2.455
C -1.520 -0.972 0.897
C 1.476 0.112 0.037
C 2.563 -2.462 1.368
H 4.765 0.716 0.241
P -3.555 0.864 0.715
H 3.337 -2.903 1.998
H -2.248 -1.129 1.695
C 1.850 -1.298 -1.897
H -5.103 2.421 -0.264
H 4.658 -0.803 -0.645
O -2.971 -1.091 -1.836
H -2.740 -1.861 -1.297
C -0.428 2.318 -0.742
H 3.741 -0.161 3.383
H -0.135 3.227 -0.210
H -1.008 -0.446 -1.833
H 2.544 -3.011 0.426
H 2.102 -0.486 -2.583
H 1.599 -2.599 1.858
H 3.015 1.290 2.702
H -1.276 1.873 1.152
Si 2.879 -0.640 1.128
H -1.273 2.599 -1.371
O 0.966 -0.881 -0.880
H 5.334 -0.776 0.981
H 1.101 2.742 -2.189
H -4.445 -1.396 0.927
H -0.550 -2.184 -0.369
C 0.301 0.515 0.945
H -2.250 0.773 -2.069
H 0.461 1.114 -2.306
H 1.984 0.009 3.354
O -0.307 -0.602 1.571
C -0.862 1.297 0.320
C 1.900 1.370 -0.730
SMILES: CO[C@@]1([Si](C)(C)C)CCC[C@@H]2[C@H]1O[C@H](N)[C@@]2(CO)P(C)C